# Computed heats of reaction (isolated molecules, 298.15 K, from a machine-learned potential, ±0.6 kcal/mol)

| reaction | type | heat of reaction (kcal/mol) | Gibbs energy of reaction (kcal/mol) |
| --- | --- | --- | --- |
| C=CCOC=CCc1ccccc1 + C = C=CCOC=CC + Cc1ccccc1 | exchange of groups with methane | 2.8 | -0.4 |
| C=CCOC=CCl + C=CC=C = ClC=COCC1CC=CCC1 | Diels-Alder reaction with 1,3-butadiene | -41.1 | -26.3 |
| C=CCOC=COC + [H][H] = CCCOC=COC | hydrogenation of the C=C bond | -31.2 | -23.1 |
| C=CCOC=CS + C=CC=C = C=CCOC1CC=CCC1S | Diels-Alder reaction with 1,3-butadiene | -38.4 | -23.9 |
| C=CCOC=CS(C)=O + Cl = CC(Cl)COC=CS(C)=O | addition of hydrogen chloride to the C=C bond | -18.3 | -7.5 |
| C=CCOC=C[SiH3] + C = C=CC + COC=C[SiH3] | exchange of groups with methane | 3.7 | 1.7 |